**Conformers (computed, isolated molecules, atoms numbered as in the SMILES, hydrogens last, ±0.1 kcal/mol)**

FC(F)(F)O/C=C\C=N/OC(F)(F)F

| conformer | shape | relative energy (kcal/mol) |
| --- | --- | --- |
| 1 | F1-C2-O5-C6 180°; C2-O5-C6-C7 180°; C6-C7-C8-N9 -179°; C8-N9-O10-C11 -179°; N9-O10-C11-F12 -60° | 0.00 |
| 2 | F1-C2-O5-C6 -179°; C2-O5-C6-C7 -167°; C6-C7-C8-N9 52°; C8-N9-O10-C11 180°; N9-O10-C11-F12 -180° | 4.78 |

17
FC(F)(F)O/C=C\C=N/OC(F)(F)F conformer 1, 0.00 kcal/mol
F -1.605 -3.252 2.568
C -1.099 -3.174 1.358
F -1.993 -3.626 0.482
F -0.033 -3.967 1.279
O -0.780 -1.878 1.128
C -0.231 -1.607 -0.105
C 0.117 -0.361 -0.429
C -0.053 0.755 0.479
N 0.237 1.983 0.259
O 0.765 2.129 -1.051
C 1.088 3.438 -1.247
F 0.040 4.240 -1.134
F 1.559 3.519 -2.479
F 2.019 3.859 -0.404
H -0.109 -2.451 -0.767
H 0.542 -0.193 -1.404
H -0.465 0.587 1.465

17
FC(F)(F)O/C=C\C=N/OC(F)(F)F conformer 2, 4.78 kcal/mol
F -1.596 -2.179 -1.503
C -0.317 -2.116 -1.212
F -0.092 -2.772 -0.078
F 0.375 -2.737 -2.169
O 0.020 -0.809 -1.113
C 1.335 -0.551 -0.825
C 1.729 0.666 -0.459
C 0.865 1.834 -0.270
N -0.192 1.948 0.439
O -0.490 0.736 1.097
C -1.616 0.915 1.844
F -1.845 -0.240 2.444
F -1.468 1.856 2.766
F -2.668 1.231 1.104
H 2.023 -1.370 -0.966
H 2.793 0.822 -0.356
H 1.145 2.766 -0.743

FC(F)(F)O/N=C/C=C/c1cccs1

| conformer | shape | relative energy (kcal/mol) |
| --- | --- | --- |
| 1 | F1-C2-O5-N6 180°; C2-O5-N6-C7 180°; N6-C7-C8-C9 180°; C8-C9-C10-C11 180° | 0.00 |
| 2 | F1-C2-O5-N6 61°; C2-O5-N6-C7 180°; N6-C7-C8-C9 180°; C8-C9-C10-C11 0° | 0.97 |
| 3 | F1-C2-O5-N6 61°; C2-O5-N6-C7 -180°; N6-C7-C8-C9 0°; C8-C9-C10-C11 -180° | 2.78 |
| 4 | F1-C2-O5-N6 180°; C2-O5-N6-C7 -180°; N6-C7-C8-C9 0°; C8-C9-C10-C11 0° | 4.05 |

FC(F)(F)O/N=C\C=C/c1cccs1

| conformer | shape | relative energy (kcal/mol) |
| --- | --- | --- |
| 1 | F1-C2-O5-N6 179°; C2-O5-N6-C7 179°; N6-C7-C8-C9 169°; C8-C9-C10-C11 171° | 0.00 |
| 2 | F1-C2-O5-N6 -61°; C2-O5-N6-C7 -179°; N6-C7-C8-C9 -168°; C8-C9-C10-C11 32° | 0.16 |
| 3 | F1-C2-O5-N6 180°; C2-O5-N6-C7 -177°; N6-C7-C8-C9 52°; C8-C9-C10-C11 13° | 4.08 |

FC(F)(F)O/N=C\C=C\c1cccs1

| conformer | shape | relative energy (kcal/mol) |
| --- | --- | --- |
| 1 | F1-C2-O5-N6 -61°; C2-O5-N6-C7 180°; N6-C7-C8-C9 -180°; C8-C9-C10-C11 179° | 0.00 |
| 2 | F1-C2-O5-N6 180°; C2-O5-N6-C7 -179°; N6-C7-C8-C9 -180°; C8-C9-C10-C11 0° | 0.96 |
| 3 | F1-C2-O5-N6 180°; C2-O5-N6-C7 178°; N6-C7-C8-C9 1°; C8-C9-C10-C11 -180° | 2.96 |
| 4 | F1-C2-O5-N6 -61°; C2-O5-N6-C7 179°; N6-C7-C8-C9 -1°; C8-C9-C10-C11 -2° | 4.25 |

FC(F)(F)c1ccc(/C=C/C=N\C2CCC2)cc1

| conformer | shape | relative energy (kcal/mol) |
| --- | --- | --- |
| 1 | F1-C2-C5-C6 24°; C7-C8-C9-C10 5°; C9-C10-C11-N12 -178°; C11-N12-C13-C14 75° | 0.00 |
| 2 | F1-C2-C5-C6 102°; C7-C8-C9-C10 7°; C9-C10-C11-N12 -179°; C11-N12-C13-C14 -80° | 0.01 |
| 3 | F1-C2-C5-C6 58°; C7-C8-C9-C10 -6°; C9-C10-C11-N12 180°; C11-N12-C13-C14 -83° | 1.22 |
| 4 | F1-C2-C5-C6 -104°; C7-C8-C9-C10 -7°; C9-C10-C11-N12 179°; C11-N12-C13-C14 90° | 1.27 |
| 5 | F1-C2-C5-C6 1°; C7-C8-C9-C10 -13°; C9-C10-C11-N12 178°; C11-N12-C13-C14 98° | 1.34 |

FC(F)(F)c1ccc(/C=C\C=N/C2CCC2)cc1

| conformer | shape | relative energy (kcal/mol) |
| --- | --- | --- |
| 1 | F1-C2-C5-C6 -58°; C7-C8-C9-C10 145°; C9-C10-C11-N12 166°; C11-N12-C13-C14 86° | 0.00 |
| 2 | F1-C2-C5-C6 -5°; C7-C8-C9-C10 146°; C9-C10-C11-N12 165°; C11-N12-C13-C14 88° | 0.01 |
| 3 | F1-C2-C5-C6 107°; C7-C8-C9-C10 -34°; C9-C10-C11-N12 160°; C11-N12-C13-C14 94° | 0.05 |
| 4 | F1-C2-C5-C6 -167°; C7-C8-C9-C10 39°; C9-C10-C11-N12 59°; C11-N12-C13-C14 135° | 1.09 |
| 5 | F1-C2-C5-C6 -135°; C7-C8-C9-C10 143°; C9-C10-C11-N12 170°; C11-N12-C13-C14 89° | 1.19 |